## Geometry, computed (gas phase, Å, at the energy minimum)

14
C5H4N2O3
H -2.7614 -0.3947 -2.8377
C -1.8160 -0.3337 -2.3218
N -0.4246 0.1732 1.0289
C -1.7739 -0.1266 -1.0037
C -0.5436 -0.0309 -0.2470
H -2.6693 -0.0128 -0.4113
H -0.9125 -0.4445 -2.9032
O 0.8065 0.5352 3.4735
O 0.6480 -0.1617 -0.8998
H 2.6252 -0.0895 -0.2133
C 0.9296 0.1774 1.2234
O 2.7635 0.3592 2.5341
C 1.5914 -0.0243 0.0628
N 1.5370 0.3737 2.5151

Structure: C=Cc1nc([N+](=O)[O-])co1

25
C11H10N2O2
O 2.9207 -3.1062 -0.4377
C 0.8372 -1.2844 -0.2943
C -2.3371 4.0050 1.0479
C -1.0183 3.9778 1.4883
N 0.7839 -2.5382 -0.8835
C -2.0755 1.7971 0.1184
H -2.9530 4.8726 1.2371
H -0.0949 -2.7906 -1.2986
H -3.8881 2.9306 0.0218
C -0.2237 2.8642 1.2473
H 1.9232 -5.5105 -0.9905
H 2.2074 -4.7266 -2.5379
N -0.2935 -0.4960 -0.3201
C 1.5971 -4.7007 -1.6376
H 0.5543 -4.8482 -1.9078
C 1.8428 -0.6386 0.3430
C -0.7512 1.7704 0.5602
H 0.8003 2.8369 1.5900
C 0.0636 0.5910 0.2973
H 2.8584 -0.8700 0.5849
C -2.8631 2.9124 0.3636
C 1.8468 -3.3946 -0.9299
H -0.6075 4.8230 2.0217
O 1.3388 0.5819 0.7276
H -2.4688 0.9416 -0.4111

Structure: CC(=O)Nc1coc(-c2ccccc2)n1

19
C6H7N3O3
H 1.0239 -1.1689 -1.0638
C 0.0823 1.1887 1.0986
H 0.8021 1.7564 1.6494
H -4.9016 -0.3260 -0.4695
C 3.5770 -0.9850 -0.7781
N 1.2356 -0.4539 -0.3916
N -1.1216 -0.1728 -0.2047
O 2.8076 0.7059 0.7336
C -3.3813 0.6349 0.4756
C -1.8918 0.6062 0.4948
H 4.3350 -0.3156 -1.1750
O -1.2468 1.4511 1.3003
C 0.1503 0.1936 0.1765
C 2.5333 -0.1591 -0.0744
H -3.3022 -0.8592 -0.9249
N -3.9048 -0.2595 -0.3925
O -4.0208 1.3909 1.1738
H 4.0536 -1.6340 -0.0460
H 3.1701 -1.5937 -1.5821

Structure: CC(=O)Nc1coc(C(N)=O)n1

20
C6H9N3O2
C -1.8842 -0.1375 0.2815
H -3.7149 0.3020 1.2373
H 1.8277 -0.4907 0.5533
N -0.6764 -0.4522 0.6240
C 3.8268 0.4318 -0.7802
H 4.0018 -0.1216 0.1395
N 1.4935 0.0988 -0.1876
H -0.4724 1.5752 -1.9768
C 0.1165 0.2292 -0.2858
O 1.9856 1.4433 -1.9298
C 2.3696 0.7193 -1.0313
N -2.9951 -1.4746 2.0497
O -1.9645 0.6909 -0.7736
H -3.7756 -1.0704 0.1624
H -2.4147 -1.0286 2.7480
H -2.4825 -2.2962 1.7574
C -3.1621 -0.5828 0.9204
H 4.2139 -0.1417 -1.6201
H 4.3641 1.3755 -0.7447
C -0.6571 0.9306 -1.1438

Structure: CC(=O)Nc1coc(CN)n1

16
C5H6N2O3
H -0.6166 1.2847 -0.7515
N -0.1838 0.3883 -0.6217
C -0.0958 0.2376 -3.0464
O -0.2925 0.5456 4.0334
O 0.6974 -1.4633 -1.5581
C 0.5430 -1.1353 1.2122
H -0.7105 1.4119 4.0182
C 0.0052 -0.0127 0.6907
H -0.6010 -0.5007 -3.6629
N -0.4153 0.8436 1.7040
C 0.1782 -0.3730 -1.6970
H -0.6991 1.1407 -2.9917
O 0.4656 -0.9965 2.5975
H 0.9761 -2.0302 0.8212
H 0.8558 0.4738 -3.5183
C -0.1066 0.1858 2.7707

Structure: CC(=O)Nc1coc(O)n1